**Conformers (computed, isolated molecules, atoms numbered as in the SMILES, hydrogens last, ±0.004 eV)**

**C=C(C)[C@H]1CN1c1ccc(C#N)cc1**

conformer	shape	energy above the lowest (eV)
1	C1-C2-C4-C5 -80°; C5-N6-C7-C8 -130°	0.000
2	C1-C2-C4-C5 39°; C5-N6-C7-C8 57°	0.040

**C=C(C)[C@H]1CN1c1ccc([N+](=O)[O-])cc1**

conformer	shape	energy above the lowest (eV)
1	C1-C2-C4-C5 145°; C5-N6-C7-C8 -129°; C9-C10-N11-O12 2°	0.000
2	C1-C2-C4-C5 -80°; C5-N6-C7-C8 53°; C9-C10-N11-O12 0°	0.016
3	C1-C2-C4-C5 39°; C5-N6-C7-C8 -128°; C9-C10-N11-O12 0°	0.056
4	C1-C2-C4-C5 167°; C5-N6-C7-C8 -47°; C9-C10-N11-O12 0°	0.066